## Bonds broken and formed, calculated (gas phase, 298.15 K, bond dissociation enthalpies in kcal/mol, from a machine-learned potential, ±0.5 kcal/mol)

CCN1CCC(S)CC1 + O (water) → CO (methanol) + CN1CCC(S)CC1
Broken: C-C in CCN1CCC(S)CC1 81.6, O-H in O (water) 118.6
Formed: C-O in CO (methanol) 91.8, C-H in CN1CCC(S)CC1 92.9
ΔH = 200.2 - 184.7 = 15.5 kcal/mol